Computed conformers (gas phase, atoms numbered as in the SMILES, hydrogens last, ±0.4 kJ/mol):

CC(=O)OC1=CCC[C@@H]1[SiH3]

{"conformer": "1", "shape": "C1-C2-O4-C5 -175°; C2-O4-C5-C6 -126°", "relative_energy_kj_per_mol": 0.00}
{"conformer": "2", "shape": "C1-C2-O4-C5 -179°; C2-O4-C5-C6 5°", "relative_energy_kj_per_mol": 1.16}
{"conformer": "3", "shape": "C1-C2-O4-C5 7°; C2-O4-C5-C6 -100°", "relative_energy_kj_per_mol": 21.74}
{"conformer": "4", "shape": "C1-C2-O4-C5 15°; C2-O4-C5-C6 55°", "relative_energy_kj_per_mol": 23.20}

CC(=O)OC1=CCC[C@@H]1c1ccccc1

{"conformer": "1", "shape": "C1-C2-O4-C5 -169°; C2-O4-C5-C6 -133°; C8-C9-C10-C11 113°", "relative_energy_kj_per_mol": 0.00}
{"conformer": "2", "shape": "C1-C2-O4-C5 -172°; C2-O4-C5-C6 -138°; C8-C9-C10-C11 130°", "relative_energy_kj_per_mol": 3.71}
{"conformer": "3", "shape": "C1-C2-O4-C5 178°; C2-O4-C5-C6 10°; C8-C9-C10-C11 111°", "relative_energy_kj_per_mol": 4.00}
{"conformer": "4", "shape": "C1-C2-O4-C5 178°; C2-O4-C5-C6 12°; C8-C9-C10-C11 103°", "relative_energy_kj_per_mol": 4.10}
{"conformer": "5", "shape": "C1-C2-O4-C5 178°; C2-O4-C5-C6 43°; C8-C9-C10-C11 99°", "relative_energy_kj_per_mol": 6.46}

CC(=O)O[C@@H]1CCC=C1B(O)O

{"conformer": "1", "shape": "C1-C2-O4-C5 -178°; C2-O4-C5-C6 -73°; C8-C9-B10-O11 17°; C9-B10-O11-H22 -177°; C9-B10-O12-H23 5°", "relative_energy_kj_per_mol": 0.00}
{"conformer": "2", "shape": "C1-C2-O4-C5 180°; C2-O4-C5-C6 -76°; C8-C9-B10-O11 -141°; C9-B10-O11-H22 5°; C9-B10-O12-H23 6°", "relative_energy_kj_per_mol": 13.52}
{"conformer": "3", "shape": "C1-C2-O4-C5 173°; C2-O4-C5-C6 53°; C8-C9-B10-O11 -157°; C9-B10-O11-H22 3°; C9-B10-O12-H23 4°", "relative_energy_kj_per_mol": 17.66}
{"conformer": "4", "shape": "C1-C2-O4-C5 -178°; C2-O4-C5-C6 -82°; C8-C9-B10-O11 178°; C9-B10-O11-H22 -180°; C9-B10-O12-H23 179°", "relative_energy_kj_per_mol": 18.24}

CC(=O)O[C@@H]1CCC=C1C(=O)O

{"conformer": "1", "shape": "C1-C2-O4-C5 -177°; C2-O4-C5-C6 -83°; C8-C9-C10-O11 179°; C9-C10-O12-H22 180°", "relative_energy_kj_per_mol": 0.00}
{"conformer": "2", "shape": "C1-C2-O4-C5 -178°; C2-O4-C5-C6 -83°; C8-C9-C10-O11 -1°; C9-C10-O12-H22 -180°", "relative_energy_kj_per_mol": 1.66}
{"conformer": "3", "shape": "C1-C2-O4-C5 -176°; C2-O4-C5-C6 -82°; C8-C9-C10-O11 164°; C9-C10-O12-H22 178°", "relative_energy_kj_per_mol": 2.90}
{"conformer": "4", "shape": "C1-C2-O4-C5 175°; C2-O4-C5-C6 -156°; C8-C9-C10-O11 5°; C9-C10-O12-H22 12°; hydrogen bond O12-H···O3 1.76 Å", "relative_energy_kj_per_mol": 4.61}
{"conformer": "5", "shape": "C1-C2-O4-C5 177°; C2-O4-C5-C6 56°; C8-C9-C10-O11 177°; C9-C10-O12-H22 180°", "relative_energy_kj_per_mol": 7.06}

CC(=O)O[C@@H]1CCC=C1Cl

{"conformer": "1", "shape": "C1-C2-O4-C5 -179°; C2-O4-C5-C6 -82°", "relative_energy_kj_per_mol": 0.00}
{"conformer": "2", "shape": "C1-C2-O4-C5 -178°; C2-O4-C5-C6 -79°", "relative_energy_kj_per_mol": 0.75}
{"conformer": "3", "shape": "C1-C2-O4-C5 -178°; C2-O4-C5-C6 -138°", "relative_energy_kj_per_mol": 3.68}
{"conformer": "4", "shape": "C1-C2-O4-C5 176°; C2-O4-C5-C6 57°", "relative_energy_kj_per_mol": 6.09}
{"conformer": "5", "shape": "C1-C2-O4-C5 6°; C2-O4-C5-C6 -148°", "relative_energy_kj_per_mol": 30.65}

CC(=O)O[C@@H]1CCC=C1[N+](=O)[O-]

{"conformer": "1", "shape": "C1-C2-O4-C5 -178°; C2-O4-C5-C6 -84°; C8-C9-N10-O11 0°", "relative_energy_kj_per_mol": 0.00}
{"conformer": "2", "shape": "C1-C2-O4-C5 -175°; C2-O4-C5-C6 -81°; C8-C9-N10-O11 162°", "relative_energy_kj_per_mol": 2.78}
{"conformer": "3", "shape": "C1-C2-O4-C5 -178°; C2-O4-C5-C6 -81°; C8-C9-N10-O11 161°", "relative_energy_kj_per_mol": 2.96}
{"conformer": "4", "shape": "C1-C2-O4-C5 178°; C2-O4-C5-C6 55°; C8-C9-N10-O11 -5°", "relative_energy_kj_per_mol": 6.36}
{"conformer": "5", "shape": "C1-C2-O4-C5 179°; C2-O4-C5-C6 54°; C8-C9-N10-O11 -7°", "relative_energy_kj_per_mol": 6.64}